Calculated bonds broken and formed (gas phase, 298.15 K, bond dissociation enthalpies in kcal/mol, from a machine-learned potential, ±0.5 kcal/mol)

ClCC#CCC1CC1 + ClCl → ClCC#CC(Cl)C1CC1 + Cl: ΔH -27.4 kcal/mol
  broken: C-H in ClCC#CCC1CC1 86.3, Cl-Cl in ClCl 57.8
  formed: C-Cl in ClCC#CC(Cl)C1CC1 68.5, H-Cl in Cl 103.0

CC(=O)OCCB(O)O + Br → CC(=O)Br + OCCB(O)O: ΔH 11.7 kcal/mol
  broken: C-O in CC(=O)OCCB(O)O 99.5, Br-H in Br 87.2
  formed: C-Br in CC(=O)Br 69.3, O-H in OCCB(O)O 105.7

O=C(O)c1cc(C2CC2)ccn1 + C → CC1CC1 + O=C(O)c1ccccn1: ΔH 8.1 kcal/mol
  broken: C-C in O=C(O)c1cc(C2CC2)ccn1 114.7, C-H in C 104.7
  formed: C-C in CC1CC1 98.5, C-H in O=C(O)c1ccccn1 112.8

C=CC(=C)c1ccc(Cl)cc1 + CCl → C=C(C=CC)c1ccc(Cl)cc1 + Cl: ΔH -10.3 kcal/mol
  broken: C-H in C=CC(=C)c1ccc(Cl)cc1 110.8, C-Cl in CCl 83.6
  formed: C-C in C=C(C=CC)c1ccc(Cl)cc1 101.7, H-Cl in Cl 103.0

CSCOC(=O)O + Cl → CCl + O=C(O)OCS: ΔH 4.6 kcal/mol
  broken: C-S in CSCOC(=O)O 73.1, Cl-H in Cl 103.0
  formed: C-Cl in CCl 83.6, S-H in O=C(O)OCS 87.9